Enthalpies of homolysis (calculated, isolated molecules, 298.15 K, machine-learned potential, ±0.02 eV)

OCc1ccccc1F:

bond: radicals formed | enthalpy of homolysis (eV)
C-O: hydroxyl radical ([OH]) + [CH2]c1ccccc1F | 3.511
C-H: O[CH]c1ccccc1F + hydrogen atom ([H]) | 3.596
C-C: [CH2]O + Fc1[c]cccc1 | 4.388
O-H: [O]Cc1ccccc1F + hydrogen atom ([H]) | 4.537
C-H: OCc1cc[c]cc1F + hydrogen atom ([H]) | 4.895
C-H: OCc1c[c]ccc1F + hydrogen atom ([H]) | 4.919
C-H: OCc1[c]cccc1F + hydrogen atom ([H]) | 4.922
C-H: OCc1ccc[c]c1F + hydrogen atom ([H]) | 4.981
C-F: OCc1[c]cccc1 + fluorine atom ([F]) | 5.475

OCc1ccccc1S:

S-H: OCc1ccccc1[S] + hydrogen atom ([H]) | 3.498
C-O: hydroxyl radical ([OH]) + [CH2]c1ccccc1S | 3.575
C-H: O[CH]c1ccccc1S + hydrogen atom ([H]) | 3.666
C-S: OCc1[c]cccc1 + sulfanyl radical ([SH]) | 3.870
C-C: [CH2]O + Sc1[c]cccc1 | 4.371
O-H: [O]Cc1ccccc1S + hydrogen atom ([H]) | 4.612
C-H: OCc1[c]cccc1S + hydrogen atom ([H]) | 4.872
C-H: OCc1cc[c]cc1S + hydrogen atom ([H]) | 4.892
C-H: OCc1c[c]ccc1S + hydrogen atom ([H]) | 4.912
C-H: OCc1ccc[c]c1S + hydrogen atom ([H]) | 4.914

Oc1ccccc1F:

O-H: [O]c1ccccc1F + hydrogen atom ([H]) | 3.850
C-O: hydroxyl radical ([OH]) + Fc1[c]cccc1 | 4.904
C-H: Oc1c[c]ccc1F + hydrogen atom ([H]) | 4.920
C-H: Oc1cc[c]cc1F + hydrogen atom ([H]) | 4.939
C-H: Oc1[c]cccc1F + hydrogen atom ([H]) | 4.986
C-H: Oc1ccc[c]c1F + hydrogen atom ([H]) | 4.988
C-F: Oc1[c]cccc1 + fluorine atom ([F]) | 5.479